# Computed heats of reaction (gas phase, 298.15 K, machine-learned potential, ±2 kJ/mol)

reaction	type	reaction enthalpy (kJ/mol)
N#CC(O)(O)CCO + ClCl (chlorine) ⇌ N#CC(O)(O)C(Cl)CO + Cl (hydrogen chloride)	chlorination of a saturated carbon	-114
C#Cc1cscc1C=C + ClCl (chlorine) ⇌ C#Cc1c(C=C)csc1Cl + Cl (hydrogen chloride)	chlorination of the aromatic ring	-105
NCC(N)=S + C (methane) ⇌ CCN (ethylamine) + NC=S	exchange of groups with methane	44
CC(O)CP(C)(C)=O ⇌ C=CCP(C)(C)=O + O (water)	loss of water	66